Computed positions (bohr) and forces (hartree/bohr, ±0.00018), distorted molecules. Atoms in the order of the SMILES, hydrogens last

**CO[C@](O)(CC(F)(F)F)c1ccccc1**

Energy above the relaxed shape: 0.0170 hartree

atom  x (bohr)  y (bohr)  z (bohr)  Fx (hartree/bohr)  Fy (hartree/bohr)  Fz (hartree/bohr)
C1    -0.474    -4.035    2.524     -0.0301            0.0030             0.0226
O2    0.553     -3.330    0.189     0.0099             -0.0025            -0.0043
C3    -0.528    -1.200    -0.947    -0.0122            -0.0031            0.0077
O4    -3.135    -1.577    -1.428    0.0099             0.0419             0.0337
C5    0.900     -0.803    -3.392    0.0212             0.0009             -0.0051
C6    1.138     -3.082    -5.115    0.0295             0.0099             0.0036
F7    1.881     -2.333    -7.427    -0.0038            0.0027             -0.0009
F8    2.932     -4.725    -4.365    -0.0115            0.0022             0.0016
F9    -1.014    -4.293    -5.392    -0.0150            -0.0144            -0.0020
C10   -0.286    1.129     0.713     -0.0253            0.0076             -0.0144
C11   1.928     1.656     1.899     0.0557             -0.0194            0.0057
C12   2.357     3.836     3.277     -0.0148            -0.0013            0.0021
C13   0.306     5.483     3.480     0.0483             0.0475             0.0494
C14   -1.944    5.032     2.375     -0.0246            0.0052             -0.0164
C15   -2.214    2.901     0.915     -0.0444            -0.0274            -0.0223
H16   -2.528    -4.499    2.328     0.0151             0.0023             0.0001
H17   -0.394    -2.483    3.974     0.0051             -0.0138            -0.0133
H18   0.482     -5.737    3.216     0.0018             0.0084             -0.0051
H19   -3.266    -2.965    -2.456    -0.0050            -0.0410            -0.0310
H20   -0.076    0.631     -4.486    0.0013             0.0040             0.0008
H21   2.864     -0.183    -2.962    -0.0150            -0.0024            -0.0048
H22   3.495     0.282     1.707     -0.0105            0.0079             0.0022
H23   4.137     4.169     4.262     -0.0070            -0.0001            -0.0059
H24   0.627     7.248     4.689     -0.0091            -0.0260            -0.0205
H25   -3.486    6.374     2.478     0.0016             -0.0012            0.0032
H26   -4.093    2.454     -0.029    0.0290             0.0090             0.0133

**CC(=O)O/C=C/C=C/S**

Energy above the relaxed shape: 0.0714 hartree

atom  x (bohr)  y (bohr)  z (bohr)  Fx (hartree/bohr)  Fy (hartree/bohr)  Fz (hartree/bohr)
C1    -6.329    -2.863    -2.345    0.0134             0.0221             0.1198
C2    -4.655    -0.646    -1.677    0.0686             -0.0002            -0.0177
O3    -4.781    1.538     -2.181    -0.0461            0.0228             -0.0086
O4    -2.287    -1.356    -0.742    0.0091             -0.0133            0.0153
C5    -0.462    0.578     -0.230    0.0126             -0.0599            0.0189
C6    1.812     -0.159    0.812     -0.0692            0.0121             -0.0400
C7    3.806     1.550     1.336     -0.0932            -0.0065            -0.0324
C8    5.758     0.737     2.335     0.1751             -0.0119            0.0692
S9    8.679     2.950     3.199     -0.0506            -0.0205            -0.0154
H10   -6.497    -3.883    -0.314    -0.0103            0.0207             -0.0490
H11   -7.958    -2.132    -3.121    -0.0396            0.0086             -0.0099
H12   -5.478    -4.151    -3.450    0.0353             -0.0397            -0.0419
H13   -1.154    2.381     -0.575    -0.0046            0.0307             -0.0058
H14   2.046     -2.127    0.983     0.0066             -0.0210            0.0067
H15   3.428     3.393     0.999     -0.0058            0.0581             -0.0104
H16   6.374     -1.174    2.761     -0.0103            0.0027             -0.0021
H17   7.297     5.012     2.555     0.0090             -0.0046            0.0034

**CC(=O)OCC(=O)Cc1ccc(Cl)cc1**

Energy above the relaxed shape: 0.0219 hartree

atom  x (bohr)  y (bohr)  z (bohr)  Fx (hartree/bohr)  Fy (hartree/bohr)  Fz (hartree/bohr)
C1    -0.573    -1.009    8.109     0.0582             0.0126             0.0265
C2    -0.220    -0.851    5.363     -0.0448            -0.0327            0.0003
O3    1.208     0.339     4.152     0.0316             0.0244             -0.0163
O4    -2.034    -2.363    4.269     -0.0004            0.0059             -0.0102
C5    -2.180    -2.109    1.602     0.0073             -0.0397            -0.0091
C6    -3.222    0.351     0.707     -0.0029            0.0048             0.0017
O7    -4.044    1.861     2.181     -0.0078            0.0138             0.0167
C8    -3.177    0.918     -2.054    0.0230             -0.0392            -0.0174
C9    -0.494    0.890     -3.082    0.0255             -0.0073            -0.0232
C10   0.180     -0.441    -5.387    -0.0417            0.0198             0.0485
C11   2.530     -0.383    -6.360    0.0377             0.0124             0.0088
C12   4.457     0.927     -5.095    -0.0219            0.0164             0.0277
Cl13  7.476     0.991     -6.253    0.0056             -0.0013            -0.0044
C14   3.918     2.270     -2.830    -0.0384            -0.0438            -0.0440
C15   1.448     2.197     -1.842    0.0082             -0.0121            -0.0332
H16   -2.196    -0.037    8.661     -0.0296            0.0154             0.0052
H17   -0.676    -2.900    8.835     -0.0016            -0.0097            -0.0031
H18   1.076     -0.037    9.052     -0.0176            -0.0110            -0.0101
H19   -3.283    -3.764    0.875     -0.0004            0.0171             0.0095
H20   -0.345    -2.454    0.724     0.0038             0.0067             0.0029
H21   -4.163    -0.636    -3.038    -0.0029            0.0088             0.0018
H22   -4.036    2.683     -2.410    -0.0133            0.0176             -0.0018
H23   -1.290    -1.499    -6.277    -0.0064            -0.0051            -0.0080
H24   3.030     -1.333    -8.034    0.0014             -0.0118            -0.0184
H25   5.381     3.189     -1.973    0.0330             0.0251             0.0250
H26   1.064     3.199     -0.184    -0.0054            0.0128             0.0246

**O=C(/C=C\c1ccc(C(F)(F)F)cc1)CB(O)O**

Energy above the relaxed shape: 0.2882 hartree

atom  x (bohr)  y (bohr)  z (bohr)  Fx (hartree/bohr)  Fy (hartree/bohr)  Fz (hartree/bohr)
O1    -4.731    -5.150    1.913     0.0818             0.0857             -0.0633
C2    -3.011    -3.358    0.421     -0.1607            -0.1169            0.0930
C3    -1.759    -4.754    -1.455    0.0302             0.0301             0.0160
C4    0.486     -3.948    -2.146    0.0683             0.0518             -0.0733
C5    2.007     -1.597    -1.538    -0.0616            -0.0137            0.0971
C6    2.040     -1.004    1.208     0.0085             -0.0820            -0.0712
C7    3.646     0.793     2.012     0.0171             0.0683             0.0805
C8    4.623     2.643     0.542     -0.0167            -0.0482            -0.1132
C9    6.060     4.989     1.116     -0.0954            -0.0288            0.1066
F10   4.216     6.892     1.233     0.0431             -0.0118            -0.0102
F11   6.688     4.661     3.893     0.0072             0.0186             -0.0693
F12   7.873     5.484     -0.313    0.0360             0.0217             -0.0115
C13   4.105     1.976     -2.311    0.1759             0.2686             0.1451
C14   2.969     0.250     -3.211    -0.1106            -0.1866            0.0695
C15   -3.886    -0.754    0.708     0.0720             -0.0086            -0.0785
B16   -6.650    -0.059    0.510     -0.0471            -0.0369            0.0359
O17   -7.037    2.246     -0.181    -0.0965            0.1012             -0.0211
O18   -8.652    -1.395    1.460     0.0535             -0.0596            0.0165
H19   -2.300    -6.448    -2.274    -0.0248            -0.0284            -0.0030
H20   1.276     -4.661    -3.927    -0.0013            -0.0160            0.0097
H21   1.617     -2.598    2.519     -0.0062            0.0185             -0.0117
H22   3.890     1.158     4.058     -0.0009            -0.0124            -0.0100
H23   5.143     3.406     -3.421    -0.0129            -0.0101            -0.0062
H24   2.881     -0.114    -4.919    -0.0094            -0.0285            -0.1674
H25   -2.783    0.277     -0.849    -0.0168            -0.0024            0.0224
H26   -3.115    -0.119    2.370     0.0137             0.0230             0.0453
H27   -9.062    2.849     0.060     0.0913             -0.0316            -0.0102
H28   -7.626    -2.994    2.141     -0.0377            0.0351             -0.0174

**CC(C)CC[C@H]1CO1**

Energy above the relaxed shape: 0.2918 hartree

atom  x (bohr)  y (bohr)  z (bohr)  Fx (hartree/bohr)  Fy (hartree/bohr)  Fz (hartree/bohr)
C1    -3.893    -2.485    -1.554    0.0201             0.0016             -0.0984
C2    -2.057    -0.540    -0.802    0.0126             0.0008             0.0678
C3    -2.633    2.192     -2.090    0.2579             -0.1278            0.0058
C4    0.709     -1.636    -1.287    -0.0794            0.0121             0.0270
C5    2.555     0.094     -0.270    0.0869             -0.1313            0.0824
C6    2.565     0.589     2.583     0.0705             -0.2941            -0.1231
C7    4.000     2.209     3.975     -0.0819            -0.1331            0.1696
O8    1.209     2.113     3.519     -0.1156            0.1638             0.0962
H9    -3.968    -4.462    -1.232    0.0200             -0.0171            0.0224
H10   -5.689    -1.868    -1.334    -0.0609            0.0218             0.0100
H11   -3.617    -2.427    -3.759    -0.0118            -0.0068            0.0295
H12   -2.322    -0.464    1.675     0.0137             0.0087             -0.0706
H13   -1.017    3.230     -1.113    -0.0191            -0.0007            -0.0171
H14   -4.021    2.858     -1.431    -0.2103            0.0942             0.0704
H15   -2.048    1.986     -3.955    -0.0109            0.0053             -0.0376
H16   1.113     -2.033    -3.152    0.0003             0.0036             -0.0511
H17   0.462     -3.578    -0.605    0.0182             0.0073             0.0191
H18   3.298     1.422     -1.239    0.0210             0.1113             -0.0756
H19   4.662     -1.167    -0.707    -0.0480            0.0246             0.0244
H20   2.511     -1.886    3.567     -0.0019            0.0619             -0.0215
H21   4.379     1.529     5.929     0.0064             0.0178             -0.0219
H22   4.792     3.385     3.077     0.1124             0.1759             -0.1076

**CC(C)(C)/C=C(\CC#N)C1CC1**

Energy above the relaxed shape: 0.0757 hartree

atom  x (bohr)  y (bohr)  z (bohr)  Fx (hartree/bohr)  Fy (hartree/bohr)  Fz (hartree/bohr)
C1    -0.822    -0.218    -4.505    -0.0394            -0.0334            0.0185
C2    -1.943    1.103     -2.180    0.0254             0.0339             -0.0142
C3    -4.784    0.857     -2.354    -0.0110            0.0783             -0.0013
C4    -1.167    4.046     -2.358    -0.0323            -0.0188            -0.0023
C5    -1.102    0.036     0.310     0.0114             -0.0197            0.0083
C6    1.206     -0.428    1.325     -0.0173            0.0411             -0.0559
C7    3.695     0.592     0.209     -0.1006            0.0088             -0.0805
C8    4.630     2.632     1.477     0.0716             0.1140             0.0962
N9    5.554     4.269     2.766     -0.0398            -0.0630            -0.0546
C10   1.562     -1.646    3.653     0.0706             0.0577             0.0872
C11   2.616     -4.365    3.855     -0.0583            0.0446             -0.0464
C12   0.071     -3.546    4.691     -0.1027            -0.0630            0.0063
H13   -1.616    0.608     -6.161    -0.0066            0.0072             -0.0139
H14   -1.453    -2.253    -4.460    0.0094             0.0177             -0.0026
H15   1.134     -0.155    -4.670    0.0356             0.0011             0.0008
H16   -5.495    1.901     -4.104    0.0077             -0.0218            0.0192
H17   -5.644    1.954     -0.756    0.0059             -0.0084            -0.0105
H18   -5.483    -0.963    -2.179    -0.0099            -0.0384            -0.0046
H19   0.864     4.346     -2.269    -0.0018            -0.0001            -0.0061
H20   -2.019    4.983     -0.737    0.0020             0.0023             0.0026
H21   -2.111    4.909     -4.057    0.0168             -0.0091            0.0122
H22   -2.668    -0.681    1.424     0.0003             -0.0017            0.0022
H23   4.792     -0.926    0.131     0.0615             -0.0597            -0.0002
H24   3.348     1.180     -1.880    0.0060             -0.0096            0.0348
H25   2.389     -0.190    5.226     -0.0145            -0.0361            -0.0385
H26   2.634     -5.129    2.031     0.0072             -0.0210            -0.0181
H27   3.854     -4.829    5.177     0.0563             -0.0176            0.0500
H28   -0.481    -3.685    6.690     0.0104             0.0074             -0.0098
H29   -1.677    -4.160    3.488     0.0362             0.0071             0.0211